Bond lengths and angles of [N-]=[N+]=Nc1cccc(CS)c1 (computed, gas phase, atoms numbered as in the SMILES, hydrogens last):

| bond | length (Å) |
| --- | --- |
| N1=N2 | 1.133 |
| N2=N3 | 1.236 |
| N3-C4 | 1.421 |
| C4:C5 | 1.394 |
| C5:C6 | 1.385 |
| C6:C7 | 1.393 |
| C7:C8 | 1.391 |
| C8-C9 | 1.500 |
| C9-S10 | 1.821 |
| C8:C11 | 1.395 |
| C11:C4 | 1.389 |

| angle | value (degrees) |
| --- | --- |
| N1-N2-N3 | 173.8 |
| N2-N3-C4 | 115.7 |
| N3-C4-C5 | 115.9 |
| N3-C4-C11 | 123.5 |
| C5-C4-C11 | 120.6 |
| C4-C5-C6 | 119.3 |
| C5-C6-C7 | 120.5 |
| C6-C7-C8 | 120.2 |
| C7-C8-C9 | 120.3 |
| C7-C8-C11 | 119.4 |
| C9-C8-C11 | 120.2 |
| C8-C9-S10 | 113.3 |
| C8-C11-C4 | 120.0 |